# Conformers, computed (isolated molecules, atoms numbered as in the SMILES, hydrogens last, ±0.1 kcal/mol)

## O=C(CCc1ccccc1)Nc1cccc(S)c1

conformer: shape | energy above the lowest (kcal/mol)
1: O1-C2-C3-C4 84°; C2-C3-C4-C5 61°; C3-C4-C5-C6 -95°; O1-C2-N11-C12 -11°; C2-N11-C12-C13 -156° | 0.00
2: O1-C2-C3-C4 -84°; C2-C3-C4-C5 -61°; C3-C4-C5-C6 -79°; O1-C2-N11-C12 14°; C2-N11-C12-C13 -32° | 0.06
3: O1-C2-C3-C4 -86°; C2-C3-C4-C5 -61°; C3-C4-C5-C6 -76°; O1-C2-N11-C12 13°; C2-N11-C12-C13 -35° | 0.22
4: O1-C2-C3-C4 0°; C2-C3-C4-C5 180°; C3-C4-C5-C6 -89°; O1-C2-N11-C12 0°; C2-N11-C12-C13 -180° | 1.94

## O=C(CCl)Nc1cccc(-c2ccccc2)c1

1: O1-C2-C3-Cl4 176°; O1-C2-N5-C6 -1°; C2-N5-C6-C7 -172°; C9-C10-C11-C12 144° | 0.00
2: O1-C2-C3-Cl4 179°; O1-C2-N5-C6 -1°; C2-N5-C6-C7 1°; C9-C10-C11-C12 -141° | 0.12
3: O1-C2-C3-Cl4 -175°; O1-C2-N5-C6 -1°; C2-N5-C6-C7 7°; C9-C10-C11-C12 39° | 0.19